Acidities (computed, isolated molecules, 298.15 K, from a machine-learned potential, ±2 kJ/mol)

C#CC1CCCC1S:

ion formed,atom,deprotonation enthalpy (kJ/mol)
C#CC1CCCC1[S-],S,1459
[C-]#CC1CCCC1S,C,1556

CC(C)c1cccc(S(=O)(=O)NCS)c1:

ion formed,atom,deprotonation enthalpy (kJ/mol)
CC(C)c1cccc(S(=O)(=O)NC[S-])c1,S,1388
CC(C)c1cccc(S(=O)(=O)[N-]CS)c1,N,1416

O=C(OC[N+](=O)[O-])c1cccc(O)c1:

ion formed,atom,deprotonation enthalpy (kJ/mol)
O=C(OC[N+](=O)[O-])c1cccc([O-])c1,O,1410
O=C(O[CH-][N+](=O)[O-])c1cccc(O)c1,C,1459

CC(C)(C)c1ccc(C(N)=O)nn1:

ion formed,atom,deprotonation enthalpy (kJ/mol)
CC(C)(C)c1ccc(C([NH-])=O)nn1,N,1500